Bond strengths (calculated, isolated molecules, 298.15 K, from a machine-learned potential, ±0.5 kcal/mol)

CC(C)C1CCCC([N+](=O)[O-])C1:

bond: radicals formed | bond dissociation enthalpy (kcal/mol)
C-H: [CH2]C(C)C1CCCC([N+](=O)[O-])C1 + hydrogen atom ([H]) | 101.2
C-H: CC(C)C1CC[CH]C([N+](=O)[O-])C1 + hydrogen atom ([H]) | 99.7
C-H: CC(C)C1[CH]C([N+](=O)[O-])CCC1 + hydrogen atom ([H]) | 99.4
C-H: CC(C)C1[CH]CCC([N+](=O)[O-])C1 + hydrogen atom ([H]) | 99.1
C-H: CC(C)C1C[CH]CC([N+](=O)[O-])C1 + hydrogen atom ([H]) | 98.9
C-H: CC(C)[C]1CCCC([N+](=O)[O-])C1 + hydrogen atom ([H]) | 97.0
C-H: C[C](C)C1CCCC([N+](=O)[O-])C1 + hydrogen atom ([H]) | 96.4
C-H: CC(C)C1CCC[C]([N+](=O)[O-])C1 + hydrogen atom ([H]) | 94.0
C-C: methyl radical ([CH3]) + C[CH]C1CCCC([N+](=O)[O-])C1 | 87.2
C-C: isopropyl radical (C[CH]C) + O=[N+]([O-])C1C[CH]CCC1 | 85.7
C-N: CC(C)C1C[CH]CCC1 + O=[N+][O-] | 63.3

CC1CCCC(C(=O)O)C1:

C-O: CC1CCCC([C]=O)C1 + hydroxyl radical ([OH]) | 109.1
O-H: CC1CCCC(C([O])=O)C1 + hydrogen atom ([H]) | 109.0
C-H: [CH2]C1CCCC(C(=O)O)C1 + hydrogen atom ([H]) | 101.9
C-H: CC1[CH]C(C(=O)O)CCC1 + hydrogen atom ([H]) | 100.1
C-H: CC1CC[CH]C(C(=O)O)C1 + hydrogen atom ([H]) | 99.8
C-H: CC1[CH]CCC(C(=O)O)C1 + hydrogen atom ([H]) | 99.5
C-H: CC1C[CH]CC(C(=O)O)C1 + hydrogen atom ([H]) | 99.1
C-H: C[C]1CCCC(C(=O)O)C1 + hydrogen atom ([H]) | 97.3
C-C: CC1C[CH]CCC1 + O=[C]O | 92.0
C-H: CC1CCC[C](C(=O)O)C1 + hydrogen atom ([H]) | 90.6
C-C: methyl radical ([CH3]) + O=C(O)C1C[CH]CCC1 | 89.4

CC1CCCC(C(C)(C)C)C1:

C-H: [CH2]C1CCCC(C(C)(C)C)C1 + hydrogen atom ([H]) | 102.0
C-H: [CH2]C(C)(C)C1CCCC(C)C1 + hydrogen atom ([H]) | 101.5
C-H: CC1[CH]CCC(C(C)(C)C)C1 + hydrogen atom ([H]) | 99.3
C-H: CC1C[CH]CC(C(C)(C)C)C1 + hydrogen atom ([H]) | 98.8
C-H: CC1[CH]C(C(C)(C)C)CCC1 + hydrogen atom ([H]) | 98.5
C-H: CC1CC[CH]C(C(C)(C)C)C1 + hydrogen atom ([H]) | 98.4
C-H: CC1CCC[C](C(C)(C)C)C1 + hydrogen atom ([H]) | 97.3
C-H: C[C]1CCCC(C(C)(C)C)C1 + hydrogen atom ([H]) | 97.1
C-C: methyl radical ([CH3]) + CC(C)(C)C1C[CH]CCC1 | 89.3
C-C: C[C](C)C1CCCC(C)C1 + methyl radical ([CH3]) | 85.5
C-C: CC1C[CH]CCC1 + tert-butyl radical (C[C](C)C) | 83.1

CC1CCCC(C(F)(F)F)C1:

C-F: CC1CCCC([C](F)F)C1 + fluorine atom ([F]) | 128.0
C-H: [CH2]C1CCCC(C(F)(F)F)C1 + hydrogen atom ([H]) | 102.2
C-C: CC1C[CH]CCC1 + F[C](F)F | 101.2
C-H: CC1[CH]C(C(F)(F)F)CCC1 + hydrogen atom ([H]) | 100.3
C-H: CC1CC[CH]C(C(F)(F)F)C1 + hydrogen atom ([H]) | 100.0
C-H: CC1[CH]CCC(C(F)(F)F)C1 + hydrogen atom ([H]) | 99.6
C-H: CC1CCC[C](C(F)(F)F)C1 + hydrogen atom ([H]) | 99.6
C-H: CC1C[CH]CC(C(F)(F)F)C1 + hydrogen atom ([H]) | 99.2
C-H: C[C]1CCCC(C(F)(F)F)C1 + hydrogen atom ([H]) | 97.4
C-C: methyl radical ([CH3]) + FC(F)(F)C1C[CH]CCC1 | 89.6

CC1CCCC(C(N)=O)C1:

N-H: CC1CCCC(C([NH])=O)C1 + hydrogen atom ([H]) | 111.5
C-H: [CH2]C1CCCC(C(N)=O)C1 + hydrogen atom ([H]) | 101.8
C-H: CC1[CH]CCC(C(N)=O)C1 + hydrogen atom ([H]) | 99.5
C-H: CC1[CH]C(C(N)=O)CCC1 + hydrogen atom ([H]) | 99.2
C-H: CC1CC[CH]C(C(N)=O)C1 + hydrogen atom ([H]) | 98.9
C-H: CC1C[CH]CC(C(N)=O)C1 + hydrogen atom ([H]) | 98.8
C-N: CC1CCCC([C]=O)C1 + amino radical ([NH2]) | 98.2
C-H: C[C]1CCCC(C(N)=O)C1 + hydrogen atom ([H]) | 97.2
C-H: CC1CCC[C](C(N)=O)C1 + hydrogen atom ([H]) | 92.2
C-C: methyl radical ([CH3]) + NC(=O)C1C[CH]CCC1 | 89.2
C-C: CC1C[CH]CCC1 + N[C]=O | 86.3

CC1CCCC(C=O)C1:

C-H: [CH2]C1CCCC(C=O)C1 + hydrogen atom ([H]) | 102.1
C-H: CC1[CH]C(C=O)CCC1 + hydrogen atom ([H]) | 99.7
C-H: CC1[CH]CCC(C=O)C1 + hydrogen atom ([H]) | 99.5
C-H: CC1CC[CH]C(C=O)C1 + hydrogen atom ([H]) | 99.4
C-H: CC1C[CH]CC(C=O)C1 + hydrogen atom ([H]) | 99.2
C-H: C[C]1CCCC(C=O)C1 + hydrogen atom ([H]) | 97.2
C-C: methyl radical ([CH3]) + O=CC1C[CH]CCC1 | 89.3
C-H: CC1CCCC([C]=O)C1 + hydrogen atom ([H]) | 89.1
C-H: CC1CCC[C](C=O)C1 + hydrogen atom ([H]) | 86.4
C-C: CC1C[CH]CCC1 + formyl radical ([CH]=O) | 82.8